## Calculated isomers of C10H15FO (isolated molecules, 298.15 K, ±0.9 kJ/mol)

isomer: ΔH relative to the lowest isomer listed (kJ/mol)
C=C[C@@H](CF)OC/C=C\C1CC1: 0.0
C=C[C@@H](CF)OC/C=C/C1CC1: 1.8